**Geometry (calculated, isolated molecules, Å, at the energy minimum)**

CCC[N@]1[C@H]2NCC[C@](Br)(C#CS(=O)(=O)Nc3nccnn3)[C@H]21, C13H17BrN6O2S

40
C13H17BrN6O2S
C 2.315 -0.465 3.575
C 1.547 0.453 2.635
C 0.060 0.157 2.658
N -0.662 1.019 1.722
C -1.910 0.461 1.194
N -3.009 1.341 0.954
C -2.937 2.094 -0.293
C -1.551 2.673 -0.575
C -0.570 1.521 -0.757
Br 1.273 2.238 -0.805
C -0.758 0.806 -2.009
C -0.898 0.120 -2.995
S -0.788 -1.144 -4.138
O -2.091 -1.538 -4.539
O 0.216 -0.807 -5.071
N -0.268 -2.387 -3.168
C 0.728 -2.224 -2.210
N 1.723 -1.374 -2.469
C 2.607 -1.267 -1.494
C 2.480 -2.015 -0.324
N 1.460 -2.846 -0.143
N 0.547 -2.947 -1.103
C -0.671 0.514 0.365
H 3.381 -0.244 3.560
H 1.967 -0.354 4.602
H 2.183 -1.511 3.293
H 1.914 0.337 1.613
H 1.704 1.499 2.901
H -0.347 0.339 3.655
H -0.106 -0.904 2.423
H -2.181 -0.516 1.582
H -3.101 1.972 1.738
H -3.671 2.896 -0.244
H -3.233 1.439 -1.116
H -1.216 3.273 0.269
H -1.552 3.291 -1.473
H -1.043 -2.950 -2.839
H 3.426 -0.576 -1.641
H 3.192 -1.950 0.485
H -0.158 -0.426 0.180

Rotational constants (GHz): 0.263, 0.174, 0.146

CS[C@H](CCNC(C)=O)CN(C)C, C9H20N2OS

33
C9H20N2OS
C -2.947 1.175 -0.779
S -2.524 -0.448 -0.119
C -0.791 -0.172 0.360
C -0.131 -1.512 0.658
C -0.201 -2.518 -0.490
N 0.124 -1.948 -1.784
C 1.383 -1.552 -2.093
C 1.556 -0.916 -3.452
O 2.322 -1.718 -1.332
C -0.700 0.775 1.552
N 0.659 0.962 2.037
C 1.514 1.567 1.031
C 0.635 1.782 3.233
H -3.013 1.926 0.004
H -3.919 1.077 -1.256
H -2.216 1.484 -1.525
H -0.309 0.277 -0.511
H 0.910 -1.317 0.907
H -0.594 -1.958 1.542
H -1.200 -2.939 -0.574
H 0.497 -3.330 -0.290
H -0.634 -1.668 -2.380
H 2.152 -1.584 -4.071
H 0.612 -0.716 -3.955
H 2.112 0.011 -3.335
H -1.295 0.357 2.367
H -1.151 1.746 1.282
H 1.662 0.889 0.192
H 2.491 1.767 1.468
H 1.103 2.518 0.654
H 0.018 1.305 3.993
H 0.231 2.790 3.042
H 1.645 1.888 3.624

Rotational constants (GHz): 0.730, 0.484, 0.363

CC(=O)N[C@]1(/C=N/c2ccccc2)CCCCNC1, C15H21N3O

40
C15H21N3O
C 0.152 -4.051 1.772
C 0.495 -3.175 0.590
O 1.052 -3.631 -0.399
N 0.145 -1.874 0.719
C 0.341 -0.853 -0.295
C -0.184 0.441 0.266
N -0.714 0.502 1.421
C -1.242 1.742 1.849
C -1.007 2.140 3.164
C -1.507 3.350 3.624
C -2.271 4.159 2.787
C -2.531 3.748 1.484
C -2.019 2.545 1.013
C -0.493 -1.203 -1.548
C -0.196 -0.424 -2.830
C 1.181 -0.753 -3.409
C 2.306 0.120 -2.859
N 2.092 0.459 -1.457
C 1.851 -0.675 -0.575
H 1.074 -4.460 2.179
H -0.385 -3.521 2.557
H -0.452 -4.883 1.418
H -0.318 -1.555 1.557
H -0.074 1.312 -0.380
H -0.423 1.497 3.807
H -1.308 3.660 4.640
H -2.670 5.094 3.151
H -3.139 4.361 0.834
H -2.239 2.213 0.007
H -1.545 -1.086 -1.274
H -0.329 -2.262 -1.748
H -0.294 0.653 -2.679
H -0.961 -0.710 -3.554
H 1.172 -0.642 -4.494
H 1.395 -1.805 -3.210
H 2.341 1.060 -3.412
H 3.262 -0.394 -3.024
H 2.870 1.004 -1.117
H 2.327 -0.489 0.389
H 2.248 -1.616 -0.962

Rotational constants (GHz): 0.553, 0.220, 0.177

[N-]=[N+]=NC(=O)/C=C/CC=O, C5H5N3O2

15
C5H5N3O2
N -4.161 -2.219 0.411
N -3.146 -1.742 0.346
N -2.018 -1.210 0.381
C -1.492 -1.006 -0.929
O -2.079 -1.324 -1.936
C -0.163 -0.375 -0.929
C 0.479 0.010 0.176
C 1.831 0.638 0.160
C 1.893 1.941 0.917
O 0.960 2.431 1.501
H 0.257 -0.237 -1.916
H 0.009 -0.130 1.141
H 2.569 -0.027 0.622
H 2.182 0.815 -0.859
H 2.880 2.437 0.914

Rotational constants (GHz): 3.181, 0.568, 0.506

O[C@H](/C=C/F)c1ccco1, C7H7FO2

17
C7H7FO2
O 2.012 -0.270 0.477
C 0.652 -0.340 0.890
C 0.166 -1.743 0.721
C 0.899 -2.680 0.143
F 0.434 -3.932 0.007
C -0.196 0.615 0.121
C -1.136 0.489 -0.848
C -1.524 1.820 -1.207
C -0.787 2.649 -0.432
O 0.030 1.936 0.391
H 2.270 0.655 0.489
H 0.584 -0.069 1.951
H -0.822 -1.981 1.091
H 1.893 -2.547 -0.252
H -1.499 -0.437 -1.258
H -2.251 2.117 -1.942
H -0.726 3.718 -0.341

Rotational constants (GHz): 3.147, 0.718, 0.617

C=C[C@]1(OCc2cncnn2)CC[C@H](C(=O)O)[C@H](CN)C1, C14H20N4O3

41
C14H20N4O3
C -1.979 -0.981 2.335
C -0.804 -0.523 1.911
C -0.259 -0.723 0.513
O -1.316 -0.808 -0.462
C -1.842 0.402 -0.983
C -2.634 1.196 0.018
C -3.917 0.804 0.420
N -4.581 1.474 1.341
C -3.921 2.536 1.828
N -2.728 2.976 1.456
N -2.070 2.286 0.520
C 0.414 -2.098 0.452
C 1.107 -2.348 -0.881
C 2.143 -1.258 -1.205
C 3.329 -1.421 -0.287
O 3.537 -0.842 0.750
O 4.170 -2.375 -0.747
C 1.480 0.121 -1.149
C 2.442 1.255 -1.479
N 1.695 2.487 -1.738
C 0.766 0.361 0.180
H -2.653 -1.496 1.663
H -2.296 -0.845 3.359
H -0.140 -0.020 2.606
H -1.067 1.047 -1.399
H -2.498 0.086 -1.794
H -4.393 -0.066 -0.018
H -4.413 3.111 2.600
H 1.130 -2.160 1.276
H -0.351 -2.854 0.630
H 1.583 -3.329 -0.883
H 0.360 -2.342 -1.675
H 2.515 -1.433 -2.217
H 4.871 -2.455 -0.088
H 0.734 0.113 -1.949
H 3.183 1.351 -0.678
H 2.981 1.001 -2.395
H 2.309 3.191 -2.125
H 1.333 2.873 -0.875
H 0.277 1.336 0.188
H 1.504 0.368 0.982

Rotational constants (GHz): 0.637, 0.191, 0.170